Geometry, calculated (isolated molecules, Å, at the energy minimum):

**C=C[C@H](N=C=O)B(O)O, C4H6BNO3**

Rotational constants (GHz): 2.226, 1.128, 0.781

15
C4H6BNO3
O -1.2531 1.2712 1.7117
H 1.0374 1.1428 -0.9509
C -0.1483 -0.3653 0.1330
C 1.0870 0.4461 -0.1211
O -2.5395 0.5574 -0.1276
N -0.5413 -1.1210 -1.0655
H 2.2626 -0.3307 1.4442
C 0.1023 -1.7525 -1.8717
H 0.0624 -1.0790 0.9340
H -2.4863 -0.0294 -0.8879
O 0.6046 -2.3853 -2.7148
B -1.3859 0.5318 0.5835
H -2.0462 1.7729 1.9107
C 2.1933 0.3588 0.6134
H 3.0509 0.9823 0.4092

**CC(=O)c1ccc(-c2ccccc2)nc1, C13H11NO**

Rotational constants (GHz): 2.275, 0.267, 0.242

26
C13H11NO
C 2.4529 2.5941 1.8769
C 3.6998 1.9768 1.8957
H 0.3922 2.4247 1.2784
H -4.5638 -0.2801 -1.3675
C 0.3295 -0.0063 0.1695
H 2.8952 -0.9077 0.3216
C 1.3627 1.9520 1.3062
O -3.1779 -3.0333 -1.6017
H -0.9695 -3.0718 -0.4988
C 1.5034 0.6755 0.7568
C -1.7199 0.1898 -0.8370
C -1.8795 -1.1889 -0.9478
C -0.8614 -1.9980 -0.4433
H -2.4843 0.8638 -1.2023
H 1.0380 -2.0096 0.5417
H -4.9424 -1.5608 -2.5412
C 0.2492 -1.4050 0.1210
H 4.5478 2.4795 2.3387
H -3.7445 -0.3032 -2.9238
C -4.1541 -0.9352 -2.1359
H 4.8197 0.2333 1.3339
C 3.8514 0.7132 1.3364
C 2.7594 0.0652 0.7729
N -0.6531 0.7773 -0.2947
H 2.3296 3.5776 2.3080
C -3.0803 -1.8230 -1.5635

**O=C(O[C@H]1CS1)c1ccccc1[N+](=O)[O-], C9H7NO4S**

Rotational constants (GHz): 0.953, 0.366, 0.298

22
C9H7NO4S
H 3.2196 -2.8282 2.1942
C 1.3235 -1.7550 1.9227
H -0.5750 0.9744 -3.3803
C -0.8200 0.4309 -0.0375
C -0.8288 1.1752 -2.3508
O 0.8780 -0.8343 0.9597
O 0.8304 -0.9876 -2.7850
H -2.3107 3.4600 -0.3379
C 2.7849 -1.8537 2.0294
N 0.0676 -1.0296 -1.8327
H -1.7327 3.0808 -2.7153
C -0.4285 -0.5101 1.0518
C -0.5200 0.2361 -1.3822
H 3.3579 -1.1705 1.4196
C -1.8034 2.5538 -0.6346
H 0.6966 -2.6313 1.9965
O -1.1578 -0.8690 1.9322
S 1.9602 -1.1036 3.4708
C -1.4760 1.6028 0.3248
O -0.2747 -2.0440 -1.2430
H -1.7145 1.7595 1.3668
C -1.4766 2.3435 -1.9690

**C=C[C@H](O/C=C/F)c1ccc(OC)cc1, C12H13FO2**

Rotational constants (GHz): 0.825, 0.357, 0.282

28
C12H13FO2
C 1.6125 -1.4084 1.0272
C -3.1386 0.6326 -0.2055
C -0.3073 2.7426 -0.9947
H -1.6990 3.9538 0.0165
H 1.0118 -0.4972 2.8642
H 3.8457 -2.6880 0.2839
C -1.0130 1.4217 -0.8856
O -2.2220 1.6314 -0.1705
H 2.5146 -3.8629 0.4326
H -0.5167 1.1243 1.7668
C 0.0398 0.4110 1.1740
C 3.1700 -3.1850 0.9820
C 0.6020 -0.5143 -0.9618
H 0.4891 -0.5362 -2.0395
O 2.4227 -2.2439 1.7273
C -3.0139 -0.5632 -0.7755
C -0.1172 0.4033 -0.2141
H -1.2584 1.0642 -1.8942
H -0.1700 4.7964 -0.6057
C -0.7532 3.8937 -0.5000
H 3.7479 -3.7485 1.7064
C 1.4729 -1.4224 -0.3559
H 2.0170 -2.1252 -0.9672
H 0.6470 2.6947 -1.5051
H -2.1554 -0.9742 -1.2776
H -4.0539 0.9002 0.3009
F -4.0622 -1.4123 -0.7195
C 0.8877 -0.4879 1.7909

**C=C[C@H](O/C=C\F)c1ccc(OC)cc1, C12H13FO2**

Rotational constants (GHz): 1.066, 0.290, 0.256

28
C12H13FO2
H -0.1457 4.5880 1.3196
H 2.0580 1.1722 0.8245
H -2.1183 -3.8632 2.0322
F 2.4804 2.7188 -3.3560
C 0.2887 3.8299 0.6847
C 2.5183 1.4459 -2.9338
C 0.5302 2.6104 1.1583
H -1.2728 1.2578 -0.9063
C -1.8844 -0.7234 -0.3859
C -1.5647 -1.8916 0.3155
C 1.9979 1.0819 -1.7670
C -2.2004 -4.0720 0.9643
H -0.1030 -2.8579 1.5741
C 1.1125 1.4813 0.3625
C 0.1830 0.2904 0.3407
C -0.3741 -1.9680 1.0281
H -2.8147 -0.6893 -0.9342
C 0.4927 -0.8725 1.0255
H 2.9885 0.7613 -3.6189
C -1.0227 0.3545 -0.3660
H 2.0317 0.0430 -1.4685
H 0.2908 2.3577 2.1841
H -1.2813 -4.5452 0.6146
H -3.0386 -4.7371 0.7881
H 0.5218 4.0897 -0.3366
O -2.4787 -2.8925 0.2353
H 1.4256 -0.9397 1.5718
O 1.3796 1.9695 -0.9507

**C1CS[C@]23CCN[C@H]2CCC[C@@H]3C1, C11H19NS**

Rotational constants (GHz): 1.029, 0.702, 0.580

32
C11H19NS
H -1.7719 -1.4521 -3.0083
H -1.4462 -1.1698 2.8691
C 0.1564 -0.4883 -2.7743
H -0.6936 -2.5155 0.7139
H -0.6828 2.1343 2.6457
C -0.2079 1.6460 1.7953
C 0.7666 0.3640 -0.4144
H -0.6568 -2.3230 -1.9570
H 0.9645 -2.1695 0.2114
H 2.0343 0.3455 -2.1407
C -0.3388 2.4795 0.5298
C -0.9982 -1.3282 -2.2517
H 1.6122 0.3140 0.2819
C 0.1159 -1.7865 0.7761
C -0.8765 0.2964 1.5809
H 1.4036 -1.0028 2.3347
C 0.4414 -1.5117 2.2416
H -0.2332 0.4705 -3.1184
H -1.3985 2.5417 0.2711
N -0.6159 -0.6140 2.7054
H -1.9535 0.4687 1.5107
H 0.4802 -2.4095 2.8555
H 0.0023 3.5002 0.7014
H 0.5964 -0.9849 -3.6424
S -1.8092 -0.5411 -0.8420
H 1.3852 2.3694 -0.7824
C 0.4378 1.8463 -0.6343
C 1.2438 -0.2822 -1.7224
H -0.1304 1.9635 -1.5565
H 0.8424 1.5026 2.0616
H 1.7046 -1.2494 -1.5086
C -0.3742 -0.4140 0.2674